Computed binding of pairs of molecules (isolated molecules, best geometry found, against the relaxed molecules far apart, from a machine-learned potential, ±0.1 kcal/mol):

pair: energy gained on contact (kcal/mol), closest contact
C=COCS with c1ccncc1 (pyridine): 3.9, H···N 2.60 Å